Bond strengths of COCC1CNC1=O, calculated (isolated molecules, 298.15 K, ±0.5 kcal/mol):

bond: radicals formed; bond dissociation enthalpy (kcal/mol)
C-O: [CH3] + [O]CC1CNC1=O; 84.2
C-O: C[O] + [CH2]C1CNC1=O; 85.3
C-C: [CH2]OC + O=C1[CH]CN1; 87.9
C-H: [CH2]OCC1CNC1=O + [H]; 96.7
C-H: CO[CH]C1CNC1=O + [H]; 94.6
C-H: COC[C]1CNC1=O + [H]; 99.5
C-H: COCC1[CH]NC1=O + [H]; 98.7
N-H: COCC1C[N]C1=O + [H]; 107.9